**Electron affinities of radicals (calculated, gas phase, 298.15 K, ±0.5 kcal/mol)**

radical          anion             electron affinity (kcal/mol)
C=CCN(C=O)CC[O]  C=CCN(C=O)CC[O-]  53.2